## Computed conformers of O=[N+]([O-])[C@H](O)Cc1cscn1 (isolated molecules, atoms numbered as in the SMILES, hydrogens last, from a machine-learned potential, ±0.1 kcal/mol)

conformer: shape, energy above the lowest (kcal/mol)
1: O1-N2-C4-O5 -161°; N2-C4-O5-H13 -81°; N2-C4-C6-C7 61°; C4-C6-C7-C8 -124°; hydrogen bond O5-H···N11 1.97 Å, 0.00
2: O1-N2-C4-O5 40°; N2-C4-O5-H13 -51°; N2-C4-C6-C7 -63°; C4-C6-C7-C8 111°, 3.19
3: O1-N2-C4-O5 25°; N2-C4-O5-H13 -48°; N2-C4-C6-C7 63°; C4-C6-C7-C8 87°, 3.46
4: O1-N2-C4-O5 31°; N2-C4-O5-H13 -45°; N2-C4-C6-C7 -174°; C4-C6-C7-C8 -117°, 3.50
5: O1-N2-C4-O5 -27°; N2-C4-O5-H13 40°; N2-C4-C6-C7 -78°; C4-C6-C7-C8 133°, 4.22